# Calculated electron affinities of radicals (isolated molecules, 298.15 K, ±0.5 kcal/mol)

radical	anion	electron affinity (kcal/mol)
[O]CCc1cnoc1	[O-]CCc1cnoc1	54.5
[O]CCc1cnno1	[O-]CCc1cnno1	59.5
[O]CCc1cnncn1	[O-]CCc1cnncn1	59.9